A relaxed molecule: computed positions (Å); atoms in no particular order

25
C11H14
C -0.33 0.64 -0.55
H 2.08 -0.76 -0.42
H -2.29 0.66 0.32
H -3.22 -1.24 -0.85
C 0.25 -0.21 0.58
H 1.11 2.42 -2.11
C 2.89 -1.42 2.62
C -0.03 2.09 -0.36
H 3.33 -1.89 3.46
C -0.30 -1.61 0.57
H 0.85 3.89 -1.02
C -2.16 -1.04 -0.99
H 2.16 0.78 0.42
H -0.01 0.26 1.54
C 2.41 -0.89 1.65
H 0.23 -2.34 1.18
H -1.66 -3.03 -0.13
C -1.84 0.41 -0.64
H -2.28 1.08 -1.38
C 0.68 2.84 -1.21
H -0.44 2.54 0.53
C -1.36 -1.99 -0.15
H 0.12 0.30 -1.50
C 1.79 -0.24 0.50
H -1.95 -1.23 -2.05

Bonds of each atom but hydrogen, with their lengths:
C1: C5 1.53, C8 1.49, C18 1.53, H23 1.10
C5: C1 1.53, C10 1.50, H14 1.10, C24 1.54
C7: H9 1.06, C15 1.21
C8: C1 1.49, C20 1.34, H21 1.08
C10: C5 1.50, H16 1.09, C22 1.34
C12: H4 1.09, C18 1.53, C22 1.50, H25 1.10
C15: C7 1.21, C24 1.46
C18: C1 1.53, H3 1.09, C12 1.53, H19 1.09
C20: H6 1.08, C8 1.34, H11 1.08
C22: C10 1.34, C12 1.50, H17 1.08
C24: H2 1.10, C5 1.54, H13 1.09, C15 1.46

Double bonds: C8=C20, C10=C22
Triple bond: C7#C15

SMILES: C#CC[C@@H]1C=CCC[C@H]1C=C

Atoms in the order of the SMILES: C7, C15, C24, C5, C10, C22, C12, C18, C1, C8, C20